Bonds broken and formed, computed (isolated molecules, 298.15 K, bond dissociation enthalpies in kcal/mol, ±0.5 kcal/mol)

CN=NCCCO + CCl → CCCO + CN=NCCl
Broken: C-C in CN=NCCCO 79.5, C-Cl in CCl 83.6
Formed: C-C in CCCO 89.7, C-Cl in CN=NCCl 70.3
ΔH = 163.1 - 160.0 = 3.1 kcal/mol